# Proton affinities (calculated, isolated molecules, 298.15 K, from a machine-learned potential, ±2 kJ/mol)

## CC(C)C(C=O)CCl

ion formed: atom | proton affinity (kJ/mol)
- CC(C)C(C=[OH+])CCl: O | 802.6

## COCP

- COC[PH3+]: P | 846.4
- C[OH+]CP: O | 798.9

## N=C(Cc1ccncc1)OCC1CC1

- N=C(Cc1cc[nH+]cc1)OCC1CC1: N | 956.3
- [NH2+]=C(Cc1ccncc1)OCC1CC1: N | 948.3
- N=C(Cc1ccncc1)[OH+]CC1CC1: O | 785.6

## NCOC(=O)NCC(=O)O

- [NH3+]COC(=O)NCC(=O)O: N | 926.7
- NCOC(=[OH+])NCC(=O)O: O | 906.9

## NCc1cc(C(=O)N(CCO)C2Cc3ncncc3N2)c[nH]1

- NCc1cc(C(=O)N(CCO)C2Cc3nc[nH+]cc3N2)c[nH]1: N | 979.9
- NCc1cc(C(=[OH+])N(CCO)C2Cc3ncncc3N2)c[nH]1: O | 958.0
- NCc1cc(C(=O)N(CCO)C2Cc3[nH+]cncc3N2)c[nH]1: N | 956.4
- [NH3+]Cc1cc(C(=O)N(CCO)C2Cc3ncncc3N2)c[nH]1: N | 953.6
- NCc1cc(C(=O)N(CCO)C2Cc3ncncc3[NH2+]2)c[nH]1: N | 946.1

## COC1C(N)CCC1S

- COC1C([NH3+])CCC1S: N | 965.5